Calculated isomers (isolated molecules, 298.15 K):

C5H10O2S (±0.8 kJ/mol):

{"isomer": "COCO/C=C/SC", "enthalpy_above_the_lowest_of_these_kj_per_mol": 0.0}
{"isomer": "COCO/C=C\\SC", "enthalpy_above_the_lowest_of_these_kj_per_mol": 0.3}

C8H13NO3 (±0.9 kJ/mol):

{"isomer": "CC(=O)N[C@@H]1CC[C@H]1OC(C)=O", "enthalpy_above_the_lowest_of_these_kj_per_mol": 0.0}
{"isomer": "CC(=O)N[C@@H]1CC[C@@H]1OC(C)=O", "enthalpy_above_the_lowest_of_these_kj_per_mol": 14.9}

C6H11ClN2O2 (±2 kJ/mol):

{"isomer": "CC(=O)NC[C@@H](Cl)NC(C)=O", "enthalpy_above_the_lowest_of_these_kj_per_mol": 0.0}
{"isomer": "CC(=O)NCC(=O)N(C)CCl", "enthalpy_above_the_lowest_of_these_kj_per_mol": 48.8}
{"isomer": "CO/C(CC(N)=O)=N/CCCl", "enthalpy_above_the_lowest_of_these_kj_per_mol": 109.5}
{"isomer": "CC(=O)NN1CCO[C@@H](Cl)C1", "enthalpy_above_the_lowest_of_these_kj_per_mol": 204.7}
{"isomer": "CC(=O)N[C@@H]1CN(Cl)CCO1", "enthalpy_above_the_lowest_of_these_kj_per_mol": 209.2}

C12H14O2 (±3 kJ/mol):

{"isomer": "CC(=O)C/C(O)=C/Cc1ccccc1", "enthalpy_above_the_lowest_of_these_kj_per_mol": 0.0}
{"isomer": "O/C(=C\\C1CC1)COc1ccccc1", "enthalpy_above_the_lowest_of_these_kj_per_mol": 137.8}

C7H13NO2 (±1.9 kJ/mol):

{"isomer": "CC[C@@H]1CC(=O)N(CO)C1", "enthalpy_above_the_lowest_of_these_kj_per_mol": 0.0}
{"isomer": "CC[C@@H]1C[C@H](C(N)=O)CO1", "enthalpy_above_the_lowest_of_these_kj_per_mol": 7.9}
{"isomer": "CC[C@@H]1CO[C@@H](C(N)=O)C1", "enthalpy_above_the_lowest_of_these_kj_per_mol": 8.1}
{"isomer": "COC(=O)[C@@H]1CCN(C)C1", "enthalpy_above_the_lowest_of_these_kj_per_mol": 68.4}
{"isomer": "NC[C@@H](CC1CC1)C(=O)O", "enthalpy_above_the_lowest_of_these_kj_per_mol": 74.2}
{"isomer": "CC(=O)C[C@@](N)(O)C1CC1", "enthalpy_above_the_lowest_of_these_kj_per_mol": 97.7}
{"isomer": "C=CCC(=O)OCN(C)C", "enthalpy_above_the_lowest_of_these_kj_per_mol": 121.1}
{"isomer": "C1CO[C@H]2CCN[C@H]2OC1", "enthalpy_above_the_lowest_of_these_kj_per_mol": 136.9}

C6H11F3N2O (±2 kJ/mol):

{"isomer": "CC[C@@H](N)C(=O)NCC(F)(F)F", "enthalpy_above_the_lowest_of_these_kj_per_mol": 0.0}
{"isomer": "CN(CCN)C(=O)CC(F)(F)F", "enthalpy_above_the_lowest_of_these_kj_per_mol": 51.5}
{"isomer": "NC[C@@]1(OC(F)(F)F)CCNC1", "enthalpy_above_the_lowest_of_these_kj_per_mol": 95.7}